## Enthalpies of isomers (computed, gas phase, 298.15 K)

### C16H16O (±1.1 kJ/mol)

| isomer | ΔH relative to the lowest isomer listed (kJ/mol) |
| --- | --- |
| CO/C=C/c1cccc(Cc2ccccc2)c1 | 0.0 |
| CO/C=C\c1cccc(Cc2ccccc2)c1 | 3.2 |

### C14H16O3S (±1.2 kJ/mol)

| isomer | ΔH relative to the lowest isomer listed (kJ/mol) |
| --- | --- |
| COc1ccc(/C=C/C=C/C=C/S(C)(=O)=O)cc1 | 0.0 |
| COc1ccc(/C=C/C=C\C=C\S(C)(=O)=O)cc1 | 5.9 |
| COc1ccc(/C=C/C=C/C=C\S(C)(=O)=O)cc1 | 8.9 |
| COc1ccc(/C=C/C=C\C=C/S(C)(=O)=O)cc1 | 17.7 |

### C12H17FOSSi (±3 kJ/mol)

| isomer | ΔH relative to the lowest isomer listed (kJ/mol) |
| --- | --- |
| C[Si](C)(C)CC(=O)SCc1ccc(F)cc1 | 0.0 |
| C[Si](C)(C)CSC(=O)Cc1ccc(F)cc1 | 12.1 |
| C[Si](C)(C)COC(=S)Cc1ccc(F)cc1 | 85.6 |

### C15H22Si (±1.1 kJ/mol)

| isomer | ΔH relative to the lowest isomer listed (kJ/mol) |
| --- | --- |
| Cc1ccc(/C=C/[C@@H]2C[C@H]2[Si](C)(C)C)cc1 | 0.0 |
| Cc1ccc(/C=C\[C@@H]2C[C@H]2[Si](C)(C)C)cc1 | 4.2 |
| Cc1ccc(/C=C/[C@@H]2C[C@@H]2[Si](C)(C)C)cc1 | 5.0 |
| Cc1ccc(/C=C\[C@@H]2C[C@@H]2[Si](C)(C)C)cc1 | 9.6 |